Electron affinities of radicals (calculated, isolated molecules, 298.15 K, ±0.5 kcal/mol):

| radical | anion | electron affinity (kcal/mol) |
| --- | --- | --- |
| CP(C)C=CC=C[O] | CP(C)C=CC=C[O-] | 50.9 |
| [CH2]S(=O)(=O)C=CC=Cc1ccc(OC)cc1 | [CH2-]S(=O)(=O)C=CC=Cc1ccc(OC)cc1 | 54.9 |
| CP(C)C=CC=C[S] | CP(C)C=CC=C[S-] | 56.4 |